Molecules in contact (computed, isolated molecules, best geometry found, against the relaxed molecules far apart, machine-learned potential, ±0.4 kJ/mol)

{"pair": "CSSCCO with O", "binding_energy_kj_per_mol": 24.7}
{"pair": "c1ccncc1 with Clc1ccccc1", "binding_energy_kj_per_mol": 14.3}
{"pair": "NCC[C@@H]1CO1 with COC", "binding_energy_kj_per_mol": 14.8}
{"pair": "[NH4+] with NC=O", "binding_energy_kj_per_mol": 129.7}
{"pair": "c1cnc[nH]1 with Nc1ccccc1", "binding_energy_kj_per_mol": 33.3}
{"pair": "C#C[SiH3] with COC=O", "binding_energy_kj_per_mol": 14.5}